Bonds broken and formed (calculated, gas phase, 298.15 K, bond dissociation enthalpies in kcal/mol, ±0.5 kcal/mol)

COCc1ncns1 + hydrogen bromide, Br → BrCc1ncns1 + methanol, CO
Broken: C-O in COCc1ncns1 73.6, Br-H in hydrogen bromide, Br 87.2
Formed: C-Br in BrCc1ncns1 56.4, O-H in methanol, CO 104.7
ΔH = 160.8 - 161.1 = -0.3 kcal/mol

Sc1nccnn1 + hydrogen, [H][H] → c1cnncn1 + hydrogen sulfide, S
Broken: C-S in Sc1nccnn1 88.0, H-H in hydrogen, [H][H] 104.1
Formed: C-H in c1cnncn1 110.3, S-H in hydrogen sulfide, S 90.9
ΔH = 192.1 - 201.2 = -9.1 kcal/mol

O=C1C=CCC(CO)C1 + ammonia, N → NCO + O=C1C=CCCC1
Broken: C-C in O=C1C=CCC(CO)C1 85.6, N-H in ammonia, N 107.2
Formed: C-N in NCO 88.1, C-H in O=C1C=CCCC1 98.6
ΔH = 192.8 - 186.7 = 6.1 kcal/mol